## Geometry and vibrations, calculated (isolated molecules, Å, at the energy minimum)

### COC(=O)c1cc(N)oc1SC, C7H9NO3S

21
COC(=O)c1cc(N)oc1SC
H 0.8320 -3.5750 -2.0711
H 0.8216 -1.9138 -2.6971
H -2.9689 -0.9369 2.3800
S 1.7198 -2.1105 -0.4659
C -1.0742 -0.4300 0.6586
C 0.5034 1.6002 0.3072
H 3.3349 2.6217 -0.9847
H 2.2513 3.6333 -0.2292
H -0.1436 2.3998 0.6167
C 0.1885 0.2002 0.2649
H -3.6402 0.7104 2.2191
H -0.4177 -2.4416 -1.5091
O -1.3841 -1.5798 0.4560
C -3.1283 -0.0972 1.7090
C 1.7886 1.6915 -0.1170
O 2.2874 0.4729 -0.4317
H -3.7017 -0.4340 0.8491
C 1.2970 -0.4538 -0.1984
O -1.8745 0.4489 1.2890
C 0.6141 -2.5363 -1.8317
N 2.6944 2.7300 -0.2138

Vibrational wavenumbers, cm⁻¹: 43, 80, 106, 118, 141, 160, 171, 187, 198, 216, 261, 303, 354, 386, 407, 472, 570, 640, 650, 703, 723, 742, 772, 802, 822, 978, 982, 999, 1003, 1092, 1103, 1152, 1168, 1186, 1222, 1274, 1345, 1356, 1450, 1471, 1480, 1496, 1498, 1509, 1582, 1630, 1682, 1773, 3055, 3064, 3146, 3149, 3169, 3178, 3278, 3560, 3667
Zero-point energy: 417.0 kJ/mol
Entropy at 298.15 K (vibrations below 60 cm^-1 counted as 60): 470.7 J/(mol K)
Rotational constants (GHz): 0.952, 0.703, 0.425

### CC(C)(O)C#N, C4H7NO

13
CC(C)(O)C#N
H 1.7216 -0.4228 0.8982
C -1.0315 -0.1396 0.8483
H -2.0213 -0.3432 0.4417
N 0.0560 -2.1370 -1.7340
H 2.0564 0.5298 -0.5593
C 1.3615 0.3834 0.2635
C -0.0217 0.0622 -0.2738
H -0.7429 -0.9775 1.4803
C 0.0382 -1.1731 -1.0951
H -1.0721 0.7676 1.4473
H -1.2593 0.9925 -1.4621
O -0.3849 1.1565 -1.0993
H 1.3000 1.3012 0.8442

Vibrational wavenumbers, cm⁻¹: 174, 181, 229, 278, 319, 354, 402, 412, 580, 585, 709, 906, 955, 1000, 1031, 1147, 1228, 1248, 1375, 1410, 1427, 1486, 1490, 1505, 1514, 2282, 3047, 3059, 3130, 3143, 3149, 3153, 3823
Zero-point energy: 279.5 kJ/mol
Entropy at 298.15 K (vibrations below 60 cm^-1 counted as 60): 335.5 J/(mol K)
Rotational constants (GHz): 4.830, 2.847, 2.779

### NCc1ncc2ccccc2n1, C9H9N3

21
NCc1ncc2ccccc2n1
C 1.4981 0.6835 0.0289
C -2.8587 -0.9523 -0.5326
C -0.4870 -0.8977 0.9153
C -0.6212 -0.1117 -0.2457
C -1.5532 -1.7157 1.3486
N 1.7324 -0.0390 1.1694
H -1.9213 0.4584 -1.8565
N 2.4715 2.3324 -1.6094
N 0.3992 0.6852 -0.6803
H 0.9277 -1.3815 2.4875
H -3.5447 -2.3640 0.9532
H 1.6561 2.9218 -1.4997
H 2.8999 2.2112 0.4256
H -3.7870 -0.9829 -1.0855
H -1.4345 -2.3140 2.2423
C -2.7224 -1.7415 0.6318
H 3.5241 0.8980 -0.5264
C 2.6568 1.5489 -0.4067
H 2.2409 1.7138 -2.3766
C 0.7564 -0.8023 1.5855
C -1.8332 -0.1508 -0.9689

Vibrational wavenumbers, cm⁻¹: 43, 97, 168, 168, 205, 288, 343, 405, 454, 470, 522, 524, 535, 642, 673, 724, 765, 798, 801, 882, 904, 911, 948, 968, 976, 989, 1007, 1034, 1129, 1150, 1158, 1190, 1210, 1258, 1279, 1321, 1376, 1387, 1394, 1412, 1441, 1473, 1500, 1530, 1614, 1633, 1669, 1681, 3052, 3090, 3146, 3180, 3190, 3206, 3214, 3504, 3577
Zero-point energy: 443.9 kJ/mol
Entropy at 298.15 K (vibrations below 60 cm^-1 counted as 60): 404.2 J/(mol K)
Rotational constants (GHz): 2.306, 0.650, 0.510